Conformers (computed, gas phase, atoms numbered as in the SMILES, hydrogens last, ±0.4 kJ/mol):

**CC(=O)[C@H]1C[C@@H]1/C=C/CO**

| conformer | shape | ΔE (kJ/mol) |
| --- | --- | --- |
| 1 | C1-C2-C4-C5 150°; C5-C6-C7-C8 18°; C7-C8-C9-O10 -122°; C8-C9-O10-H22 57° | 0.0 |
| 2 | C1-C2-C4-C5 148°; C5-C6-C7-C8 -87°; C7-C8-C9-O10 120°; C8-C9-O10-H22 -55° | 1.5 |
| 3 | C1-C2-C4-C5 148°; C5-C6-C7-C8 -90°; C7-C8-C9-O10 -120°; C8-C9-O10-H22 56° | 1.8 |
| 4 | C1-C2-C4-C5 149°; C5-C6-C7-C8 -33°; C7-C8-C9-O10 -120°; C8-C9-O10-H22 55° | 2.2 |
| 5 | C1-C2-C4-C5 149°; C5-C6-C7-C8 -41°; C7-C8-C9-O10 -124°; C8-C9-O10-H22 -171° | 7.5 |

**C[Si](C)(C)CN(C=O)CB(O)O**

| conformer | shape | ΔE (kJ/mol) |
| --- | --- | --- |
| 1 | C1-Si2-C5-N6 -76°; Si2-C5-N6-C7 -112°; C5-N6-C7-O8 176°; C5-N6-C9-B10 -113°; N6-C9-B10-O11 130°; hydrogen bond O12-H···O8 1.79 Å | 0.0 |
| 2 | C1-Si2-C5-N6 -58°; Si2-C5-N6-C7 97°; C5-N6-C7-O8 -178°; C5-N6-C9-B10 -118°; N6-C9-B10-O11 127°; hydrogen bond O12-H···O8 1.80 Å | 5.1 |
| 3 | C1-Si2-C5-N6 -72°; Si2-C5-N6-C7 -106°; C5-N6-C7-O8 176°; C5-N6-C9-B10 -112°; N6-C9-B10-O11 137°; hydrogen bond O12-H···O8 1.81 Å | 17.1 |

**CC(C)[C@H]1C=C(C(C)(C)C)C1**

| conformer | shape | ΔE (kJ/mol) |
| --- | --- | --- |
| 1 | C1-C2-C4-C5 -170°; C5-C6-C7-C8 -120° | 0.0 |
| 2 | C1-C2-C4-C5 -45°; C5-C6-C7-C8 -122° | 4.1 |

**CC(=O)O/C=C(\c1ccc(C#N)cc1)C1CC1**

| conformer | shape | ΔE (kJ/mol) |
| --- | --- | --- |
| 1 | C1-C2-O4-C5 -180°; C2-O4-C5-C6 -173°; C5-C6-C7-C8 -36°; C5-C6-C15-C16 -91° | 0.0 |
| 2 | C1-C2-O4-C5 -179°; C2-O4-C5-C6 177°; C5-C6-C7-C8 27°; C5-C6-C15-C16 -113° | 1.8 |

**C=C[C@H]1CO[C@H]([N+](=O)[O-])C1**

| conformer | shape | ΔE (kJ/mol) |
| --- | --- | --- |
| 1 | C1-C2-C3-C4 120°; O5-C6-N7-O8 -25° | 0.0 |
| 2 | C1-C2-C3-C4 -126°; O5-C6-N7-O8 158° | 4.7 |
| 3 | C1-C2-C3-C4 126°; O5-C6-N7-O8 -28° | 5.9 |
| 4 | C1-C2-C3-C4 8°; O5-C6-N7-O8 -23° | 6.2 |
| 5 | C1-C2-C3-C4 -10°; O5-C6-N7-O8 -32° | 8.6 |

**CC(C)(C)c1ccc2nncnc2c1/C=C/c1ccccc1**

| conformer | shape | ΔE (kJ/mol) |
| --- | --- | --- |
| 1 | C1-C2-C5-C6 -9°; C13-C14-C15-C16 43°; C15-C16-C17-C18 -6° | 0.0 |
| 2 | C1-C2-C5-C6 -106°; C13-C14-C15-C16 92°; C15-C16-C17-C18 -165° | 2.0 |
| 3 | C1-C2-C5-C6 -160°; C13-C14-C15-C16 -107°; C15-C16-C17-C18 -11° | 6.7 |